Computed reaction thermochemistry (isolated molecules, 298.15 K, from a machine-learned potential, ±0.03 eV)

reaction: reaction enthalpy (eV)
CC(C)n1ccc(F)n1 + methane (C) ⇌ ethane (CC) + CCn1ccc(F)n1: 0.251
CC(C)n1ccc(F)n1 + nitric acid (O[N+](=O)[O-]) ⇌ CC(C)n1cc([N+](=O)[O-])c(F)n1 + water (O): -1.084
CC(C)n1ccc(F)n1 + chlorine (ClCl) ⇌ CC(C)(Cl)n1ccc(F)n1 + hydrogen chloride (Cl): -1.269
CC(C)n1ccc(F)n1 + chlorine (ClCl) ⇌ CC(C)n1cc(Cl)c(F)n1 + hydrogen chloride (Cl): -1.048
CC(C)n1ccc(F)n1 + nitric acid (O[N+](=O)[O-]) ⇌ CC(C)n1nc(F)cc1[N+](=O)[O-] + water (O): -0.997
CC(C)n1ccc(F)n1 + chlorine (ClCl) ⇌ CC(CCl)n1ccc(F)n1 + hydrogen chloride (Cl): -1.210
CC(C)n1ccc(F)n1 + chlorine (ClCl) ⇌ CC(C)n1nc(F)cc1Cl + hydrogen chloride (Cl): -1.141